## Reaction enthalpies from bond strengths (computed, isolated molecules, 298.15 K, bond dissociation enthalpies in kJ/mol, machine-learned potential, ±2 kJ/mol)

CC1CC(C=O)CCC1=O + water, O → formic acid, O=CO + CC1CCCCC1=O
Broken: C-C in CC1CC(C=O)CCC1=O 344.9, O-H in water, O 496.4
Formed: C-O in formic acid, O=CO 456.8, C-H in CC1CCCCC1=O 415.7
ΔH = 841.3 - 872.5 = -31.2 kJ/mol